Conformers (calculated, gas phase, atoms numbered as in the SMILES, hydrogens last, machine-learned potential, ±0.1 kcal/mol)

**CCO[C@H]1[C@H](CCc2ccnnn2)NCN[C@@H]1CO**

| conformer | shape | ΔE (kcal/mol) |
| --- | --- | --- |
| 1 | C1-C2-O3-C4 179°; C2-O3-C4-C5 117°; C4-C5-C6-C7 85°; C5-C6-C7-C8 -168°; C6-C7-C8-C9 -106°; O3 on C4 equatorial; C6 on C5 equatorial; C18 on C17 equatorial; hydrogen bond O19-H···N16 2.26 Å | 0.00 |
| 2 | C1-C2-O3-C4 -84°; C2-O3-C4-C5 136°; C4-C5-C6-C7 169°; C5-C6-C7-C8 -66°; C6-C7-C8-C9 -64°; O3 on C4 equatorial; C6 on C5 equatorial; C18 on C17 equatorial | 0.01 |
| 3 | C1-C2-O3-C4 78°; C2-O3-C4-C5 102°; C4-C5-C6-C7 -179°; C5-C6-C7-C8 77°; C6-C7-C8-C9 -143°; O3 on C4 equatorial; C6 on C5 equatorial; C18 on C17 equatorial; hydrogen bond O19-H···O3 1.98 Å | 0.65 |
| 4 | C1-C2-O3-C4 180°; C2-O3-C4-C5 122°; C4-C5-C6-C7 174°; C5-C6-C7-C8 -176°; C6-C7-C8-C9 177°; O3 on C4 equatorial; C6 on C5 equatorial; C18 on C17 equatorial; hydrogen bond O19-H···N16 2.26 Å | 1.14 |
| 5 | C1-C2-O3-C4 79°; C2-O3-C4-C5 106°; C4-C5-C6-C7 -71°; C5-C6-C7-C8 171°; C6-C7-C8-C9 95°; O3 on C4 equatorial; C6 on C5 equatorial; C18 on C17 equatorial | 1.55 |

**O=C(Nc1ccncn1)[C@@]12CCCCC[C@@H]1CNC2**

| conformer | shape | ΔE (kcal/mol) |
| --- | --- | --- |
| 1 | O1-C2-N3-C4 -2°; C2-N3-C4-C5 -5°; O1-C2-C10-C11 -4°; hydrogen bond N3-H···N18 1.97 Å | 0.00 |
| 2 | O1-C2-N3-C4 1°; C2-N3-C4-C5 -3°; O1-C2-C10-C11 -119° | 3.55 |
| 3 | O1-C2-N3-C4 -4°; C2-N3-C4-C5 7°; O1-C2-C10-C11 78° | 4.84 |
| 4 | O1-C2-N3-C4 -2°; C2-N3-C4-C5 2°; O1-C2-C10-C11 -128° | 5.11 |
| 5 | O1-C2-N3-C4 -1°; C2-N3-C4-C5 2°; O1-C2-C10-C11 107° | 5.51 |

**CO[C@@H](c1nnno1)[C@H](n1ncnc1CN)S(=O)(=O)NC(C)C**

| conformer | shape | ΔE (kcal/mol) |
| --- | --- | --- |
| 1 | C1-O2-C3-C4 97°; O2-C3-C4-N5 96°; O2-C3-C9-N10 -175°; C3-C9-N10-N11 -52°; N13-C14-C15-N16 157° | 0.00 |
| 2 | C1-O2-C3-C4 93°; O2-C3-C4-N5 96°; O2-C3-C9-N10 -177°; C3-C9-N10-N11 -45°; N13-C14-C15-N16 -135° | 0.11 |
| 3 | C1-O2-C3-C4 90°; O2-C3-C4-N5 -20°; O2-C3-C9-N10 81°; C3-C9-N10-N11 -31°; N13-C14-C15-N16 -67°; hydrogen bond N16-H···O19 2.25 Å; hydrogen bond N20-H···O2 2.19 Å | 1.32 |
| 4 | C1-O2-C3-C4 95°; O2-C3-C4-N5 -118°; O2-C3-C9-N10 -151°; C3-C9-N10-N11 139°; N13-C14-C15-N16 148°; hydrogen bond N16-H···O19 2.29 Å | 2.70 |
| 5 | C1-O2-C3-C4 84°; O2-C3-C4-N5 -143°; O2-C3-C9-N10 -173°; C3-C9-N10-N11 117°; N13-C14-C15-N16 -113° | 4.09 |

**C=C[C@H](C[C@H](C=C)C(=O)O)C(C)(C)C**

| conformer | shape | ΔE (kcal/mol) |
| --- | --- | --- |
| 1 | C1-C2-C3-C4 -115°; C2-C3-C4-C5 67°; C3-C4-C5-C6 -171°; C4-C5-C6-C7 -7°; C4-C5-C8-O9 19° | 0.00 |
| 2 | C1-C2-C3-C4 19°; C2-C3-C4-C5 70°; C3-C4-C5-C6 -168°; C4-C5-C6-C7 -7°; C4-C5-C8-O9 18° | 1.11 |
| 3 | C1-C2-C3-C4 -117°; C2-C3-C4-C5 67°; C3-C4-C5-C6 55°; C4-C5-C6-C7 98°; C4-C5-C8-O9 135° | 1.90 |
| 4 | C1-C2-C3-C4 -120°; C2-C3-C4-C5 132°; C3-C4-C5-C6 -68°; C4-C5-C6-C7 115°; C4-C5-C8-O9 89° | 2.11 |
| 5 | C1-C2-C3-C4 23°; C2-C3-C4-C5 69°; C3-C4-C5-C6 -175°; C4-C5-C6-C7 -4°; C4-C5-C8-O9 -139° | 2.17 |

**C[S@@](=O)/C=C/[C@H](C=O)C1CC1**

| conformer | shape | ΔE (kcal/mol) |
| --- | --- | --- |
| 1 | C1-S2-C4-C5 -118°; C4-C5-C6-C7 -21°; C5-C6-C7-O8 112°; C5-C6-C9-C10 -157° | 0.00 |
| 2 | C1-S2-C4-C5 -113°; C4-C5-C6-C7 -115°; C5-C6-C7-O8 4°; C5-C6-C9-C10 -83° | 0.16 |
| 3 | C1-S2-C4-C5 118°; C4-C5-C6-C7 131°; C5-C6-C7-O8 0°; C5-C6-C9-C10 -83° | 0.62 |
| 4 | C1-S2-C4-C5 -119°; C4-C5-C6-C7 30°; C5-C6-C7-O8 -125°; C5-C6-C9-C10 -30° | 0.62 |
| 5 | C1-S2-C4-C5 119°; C4-C5-C6-C7 -112°; C5-C6-C7-O8 -114°; C5-C6-C9-C10 -151° | 1.65 |

**C[S@@](=O)/C=C\[C@H](C=O)C1CC1**

| conformer | shape | ΔE (kcal/mol) |
| --- | --- | --- |
| 1 | C1-S2-C4-C5 -121°; C4-C5-C6-C7 -138°; C5-C6-C7-O8 -3°; C5-C6-C9-C10 -156° | 0.00 |
| 2 | C1-S2-C4-C5 117°; C4-C5-C6-C7 -78°; C5-C6-C7-O8 23°; C5-C6-C9-C10 -152° | 0.96 |
| 3 | C1-S2-C4-C5 -109°; C4-C5-C6-C7 48°; C5-C6-C7-O8 39°; C5-C6-C9-C10 -152° | 1.15 |
| 4 | C1-S2-C4-C5 -113°; C4-C5-C6-C7 -89°; C5-C6-C7-O8 -112°; C5-C6-C9-C10 -152° | 1.77 |